House of single atoms of Al, Cl and H, Al5H5Cl6, calculated

Start (Å):
Cl (-3.83, 0.04, -0.01); H (-1.97, 0.07, 0.06); Al (-0.23, 0.03, -0.09); Cl (1.55, 0.07, 0.08); H (3.30, -0.01, -0.11); Al (3.91, 1.27, -0.09); Cl (3.76, 3.16, 0.12); H (3.78, 4.86, 0.01); Al (2.60, 6.13, 0.04); Cl (1.44, 7.61, -0.02); H (0.09, 8.69, 0.07); Al (-1.06, 7.79, 0.05); Cl (-2.52, 6.52, 0.03); H (-3.56, 5.26, 0.13); Al (-3.80, 3.70, -0.07); Cl (-3.85, 1.80, 0.08)

Relaxed: Al3H3Cl4 and Al2H2Cl2
Energy released: 3084 kJ/mol, ±2%

Relaxed positions (Å):
Cl (-2.21, -0.08, -0.19); H (-1.27, 2.81, 0.97); Al (-1.17, 1.72, -0.26); Cl (0.17, 2.10, -2.00); H (3.08, 1.13, -1.23); Al (2.07, 2.16, -0.62); Cl (0.81, 1.08, 0.92); H (3.62, 5.57, -0.13); Al (2.35, 4.66, -0.10); Cl (0.73, 5.77, -1.35); H (-0.64, 7.57, 0.80); Al (-0.55, 6.03, 0.53); Cl (1.20, 5.22, 1.82); H (-3.49, 3.96, 1.69); Al (-2.30, 4.17, 0.68); Cl (-2.82, 3.12, -1.25)

Heated to 2200 K, 1.5 ps at each temperature: Al2H3Cl2, AlCl2 and 2 AlHCl


Spider of single atoms of Si, Si39

Start (Å):
Si (2.14, 0.05, 0.07); Si (1.22, 1.58, -0.12); Si (-0.49, 1.99, 0.06); Si (-1.73, 0.87, 0.11); Si (-1.75, -0.83, -0.07); Si (-0.43, -1.95, 0.04); Si (1.18, -1.67, 0.15); Si (3.57, 1.47, 0.93); Si (5.18, 2.16, 1.49); Si (6.22, 2.63, 0.09); Si (7.44, 3.18, -1.35); Si (1.43, 3.49, 0.91); Si (2.13, 5.22, 1.59); Si (2.64, 6.42, 0.17); Si (3.07, 7.56, -1.32); Si (-1.46, 3.50, 0.92); Si (-2.14, 5.13, 1.64); Si (-2.57, 6.34, 0.11); Si (-3.11, 7.35, -1.37); Si (-3.72, 1.38, 1.00); Si (-5.16, 2.16, 1.51); Si (-6.29, 2.55, 0.13); Si (-7.48, 3.11, -1.33); Si (-3.51, -1.53, 0.84); Si (-5.13, -2.21, 1.68); Si (-6.21, -2.66, 0.10); Si (-7.51, -3.09, -1.36); Si (-1.40, -3.60, 0.89); Si (-2.05, -5.07, 1.61); Si (-2.67, -6.37, 0.08); Si (-3.00, -7.56, -1.40); Si (1.52, -3.57, 0.96); Si (2.25, -5.03, 1.56); Si (2.71, -6.33, 0.13); Si (3.14, -7.44, -1.39); Si (3.55, -1.39, 0.80); Si (5.18, -2.10, 1.66); Si (6.31, -2.55, 0.08); Si (7.44, -3.07, -1.45)

Relaxed: Si39
Energy released: 8634 kJ/mol, ±2%


Spiral of single atoms of B and N, B14N14

Start (Å):
B -1.36 -0.10 -0.06
N -1.17 -1.35 0.01
B 0.18 -2.05 0.04
N 1.51 -1.77 -0.01
B 2.43 -0.76 -0.05
N 2.67 0.64 0.04
B 2.26 1.89 -0.01
N 1.32 2.93 0.08
B 0.05 3.36 0.04
N -1.33 3.29 -0.03
B -2.54 2.64 -0.02
N -3.60 1.63 0.09
B -4.01 0.29 -0.04
N -4.02 -1.09 0.05
B -3.62 -2.44 0.06
N -2.74 -3.61 -0.07
B -1.57 -4.30 -0.05
N -0.22 -4.66 -0.02
B 1.17 -4.74 -0.11
N 2.47 -4.24 -0.00
B 3.68 -3.47 -0.13
N 4.58 -2.51 0.08
B 5.21 -1.24 -0.09
N 5.35 0.19 -0.05
B 5.19 1.60 -0.02
N 4.85 2.98 -0.04
B 4.02 4.03 0.02
N 3.03 5.11 -0.00

Relaxed: B14N14
Energy released: 334 kcal/mol, ±2%

Relaxed positions (Å):
B -2.13 1.34 2.56
N -1.55 1.81 3.58
B -0.31 2.36 3.81
N 0.85 2.88 3.91
B 1.83 3.15 2.97
N 2.66 3.35 2.03
B 2.76 3.07 0.62
N 1.51 3.19 -0.12
B 0.31 2.86 -0.29
N -1.01 2.42 -0.25
B -1.85 1.71 0.35
N -2.62 0.94 1.29
B -3.02 -0.35 0.93
N -3.34 -1.51 0.56
B -2.99 -2.70 0.01
N -2.65 -3.81 -0.51
B -1.68 -4.53 -1.10
N -0.76 -5.22 -1.67
B 0.50 -5.23 -2.11
N 1.72 -5.25 -2.54
B 2.85 -4.56 -2.67
N 3.96 -3.90 -2.81
B 4.61 -2.76 -2.59
N 5.25 -1.66 -2.38
B 5.22 -0.42 -1.85
N 5.21 0.76 -1.35
B 4.55 1.72 -0.67
N 3.92 2.61 -0.01


Wheel of single atoms of C, Cl and Mg, C5Cl4Mg18

Start (Å):
Mg (5.60, 0.07, 0.04); Mg (5.14, 1.89, -0.03); Mg (4.23, 3.49, -0.00); Mg (2.85, 4.92, 0.02); Mg (0.96, 5.44, 0.01); Mg (-0.88, 5.54, 0.03); Mg (-2.95, 4.94, 0.07); Mg (-4.28, 3.43, 0.04); Mg (-5.08, 1.81, -0.07); Mg (-5.70, -0.03, -0.07); Mg (-5.22, -1.94, 0.08); Mg (-4.30, -3.60, 0.04); Mg (-2.81, -4.97, -0.01); Mg (-0.92, -5.52, 0.02); Mg (0.96, -5.39, 0.01); Mg (2.91, -4.88, 0.05); Mg (4.17, -3.56, 0.01); Mg (5.25, -1.91, 0.01); C (-3.83, -0.00, 0.02); C (-1.90, -0.02, -0.05); C (-0.04, 0.10, 0.01); C (1.92, -0.01, -0.06); C (3.72, -0.06, -0.01); Cl (-0.10, -3.75, 0.01); Cl (0.03, -2.01, -0.02); Cl (0.10, 2.02, -0.02); Cl (-0.03, 3.84, 0.04)

Relaxed: C5Cl4Mg18
Energy released: 8060 kJ/mol, ±2%

Heated to 2200 K, 1.5 ps at each temperature: C5Cl3Mg16, MgCl and Mg